Reaction enthalpies from bond strengths, computed (gas phase, 298.15 K, bond dissociation enthalpies in kJ/mol, ±2 kJ/mol)

CC(C)CC=NCC#N + hydrogen sulfide, S -> methanethiol, CS + CCCC=NCC#N: ΔH 25.5 kJ/mol
  broken: C-C in CC(C)CC=NCC#N 370.0, S-H in hydrogen sulfide, S 380.5
  formed: C-S in methanethiol, CS 311.1, C-H in CCCC=NCC#N 413.9

BCc1ccccc1 + methane, C -> BC + toluene, Cc1ccccc1: ΔH 7.2 kJ/mol
  broken: B-C in BCc1ccccc1 384.4, C-H in methane, C 438.0
  formed: B-C in BC 440.5, C-H in toluene, Cc1ccccc1 374.7